Conformers, computed (isolated molecules, atoms numbered as in the SMILES, hydrogens last, from a machine-learned potential, ±0.004 eV)

**C[C@H]1CC[C@H](C(F)(F)F)[C@@H](C2CC2)C1**

| conformer | shape | energy above the lowest (eV) |
| --- | --- | --- |
| 1 | C4-C5-C6-F7 -73°; C5-C10-C11-C12 -165°; C1 on C2 equatorial; C6 on C5 equatorial; C11 on C10 equatorial | 0.000 |
| 2 | C4-C5-C6-F7 45°; C5-C10-C11-C12 70°; C1 on C2 equatorial; C6 on C5 equatorial; C11 on C10 equatorial | 0.079 |
| 3 | C4-C5-C6-F7 -66°; C5-C10-C11-C12 -82° | 0.232 |
| 4 | C4-C5-C6-F7 177°; C5-C10-C11-C12 -95° | 0.255 |
| 5 | C4-C5-C6-F7 174°; C5-C10-C11-C12 148° | 0.293 |

**C[C@H]1CC[C@@H](C(F)(F)F)[C@H](C2CC2)C1**

| conformer | shape | energy above the lowest (eV) |
| --- | --- | --- |
| 1 | C4-C5-C6-F7 -174°; C5-C10-C11-C12 152°; C1 on C2 equatorial; C6 on C5 axial; C11 on C10 axial | 0.000 |
| 2 | C4-C5-C6-F7 -45°; C5-C10-C11-C12 -142°; C1 on C2 axial; C6 on C5 equatorial; C11 on C10 equatorial | 0.102 |
| 3 | C4-C5-C6-F7 -54°; C5-C10-C11-C12 61°; C1 on C2 equatorial; C6 on C5 axial; C11 on C10 axial | 0.141 |
| 4 | C4-C5-C6-F7 69°; C5-C10-C11-C12 -118°; C1 on C2 equatorial; C6 on C5 axial; C11 on C10 axial | 0.158 |
| 5 | C4-C5-C6-F7 -58°; C5-C10-C11-C12 93° | 0.193 |

**C=C[C@H](F)OC(=O)CCN**

| conformer | shape | energy above the lowest (eV) |
| --- | --- | --- |
| 1 | C1-C2-C3-F4 131°; C2-C3-O5-C6 -158°; C3-O5-C6-O7 3°; O5-C6-C8-C9 -178°; C6-C8-C9-N10 66° | 0.000 |
| 2 | C1-C2-C3-F4 -117°; C2-C3-O5-C6 -159°; C3-O5-C6-O7 4°; O5-C6-C8-C9 178°; C6-C8-C9-N10 -65° | 0.008 |
| 3 | C1-C2-C3-F4 -3°; C2-C3-O5-C6 -89°; C3-O5-C6-O7 3°; O5-C6-C8-C9 -177°; C6-C8-C9-N10 65° | 0.045 |
| 4 | C1-C2-C3-F4 -120°; C2-C3-O5-C6 -158°; C3-O5-C6-O7 3°; O5-C6-C8-C9 -106°; C6-C8-C9-N10 -65° | 0.061 |
| 5 | C1-C2-C3-F4 -7°; C2-C3-O5-C6 -158°; C3-O5-C6-O7 4°; O5-C6-C8-C9 -174°; C6-C8-C9-N10 -179° | 0.066 |

**FC(F)(F)c1ccc([C@@H]2[C@H]3C=CC=C[C@H]32)cc1**

| conformer | shape | energy above the lowest (eV) |
| --- | --- | --- |
| 1 | F1-C2-C5-C6 90°; C7-C8-C9-C10 -144° | 0.000 |
| 2 | F1-C2-C5-C6 -89°; C7-C8-C9-C10 -54° | 0.080 |

**CC(=O)CCSSCOc1ccccc1**

| conformer | shape | energy above the lowest (eV) |
| --- | --- | --- |
| 1 | C1-C2-C4-C5 -174°; C2-C4-C5-S6 -178°; C4-C5-S6-S7 -58°; C5-S6-S7-C8 105°; S6-S7-C8-O9 -69° | 0.000 |
| 2 | C1-C2-C4-C5 -178°; C2-C4-C5-S6 -177°; C4-C5-S6-S7 -50°; C5-S6-S7-C8 -83°; S6-S7-C8-O9 130° | 0.048 |
| 3 | C1-C2-C4-C5 175°; C2-C4-C5-S6 -70°; C4-C5-S6-S7 -61°; C5-S6-S7-C8 106°; S6-S7-C8-O9 -73° | 0.073 |
| 4 | C1-C2-C4-C5 -179°; C2-C4-C5-S6 -180°; C4-C5-S6-S7 -60°; C5-S6-S7-C8 -83°; S6-S7-C8-O9 73° | 0.075 |
| 5 | C1-C2-C4-C5 44°; C2-C4-C5-S6 65°; C4-C5-S6-S7 -172°; C5-S6-S7-C8 90°; S6-S7-C8-O9 -62° | 0.081 |

**OCC/C=C/C=C/CCl**

| conformer | shape | energy above the lowest (eV) |
| --- | --- | --- |
| 1 | H10-O1-C2-C3 -52°; O1-C2-C3-C4 64°; C2-C3-C4-C5 -107°; C4-C5-C6-C7 179°; C6-C7-C8-Cl9 -118° | 0.000 |
| 2 | H10-O1-C2-C3 176°; O1-C2-C3-C4 -63°; C2-C3-C4-C5 -122°; C4-C5-C6-C7 179°; C6-C7-C8-Cl9 -117° | 0.043 |
| 3 | H10-O1-C2-C3 177°; O1-C2-C3-C4 -63°; C2-C3-C4-C5 -120°; C4-C5-C6-C7 -179°; C6-C7-C8-Cl9 118° | 0.045 |
| 4 | H10-O1-C2-C3 56°; O1-C2-C3-C4 58°; C2-C3-C4-C5 -126°; C4-C5-C6-C7 179°; C6-C7-C8-Cl9 -117° | 0.077 |
| 5 | H10-O1-C2-C3 175°; O1-C2-C3-C4 -64°; C2-C3-C4-C5 -122°; C4-C5-C6-C7 180°; C6-C7-C8-Cl9 0° | 0.087 |